**Calculated conformers (isolated molecules, atoms numbered as in the SMILES, hydrogens last, from a machine-learned potential, ±0.1 kcal/mol)**

OCC(O)(O)CO:

conformer	shape	ΔE (kcal/mol)
1	H8-O1-C2-C3 62°; O1-C2-C3-O4 -62°; C2-C3-O4-H11 -170°; C2-C3-O5-H12 -47°; C2-C3-C6-O7 176°	0.00
2	H8-O1-C2-C3 54°; O1-C2-C3-O4 -176°; C2-C3-O4-H11 -169°; C2-C3-O5-H12 162°; C2-C3-C6-O7 -177°; hydrogen bond O5-H···O7 2.20 Å	2.67
3	H8-O1-C2-C3 53°; O1-C2-C3-O4 -175°; C2-C3-O4-H11 53°; C2-C3-O5-H12 176°; C2-C3-C6-O7 67°	2.79
4	H8-O1-C2-C3 166°; O1-C2-C3-O4 -74°; C2-C3-O4-H11 -168°; C2-C3-O5-H12 -52°; C2-C3-C6-O7 176°; hydrogen bond O4-H···O7 2.26 Å	3.17
5	H8-O1-C2-C3 -77°; O1-C2-C3-O4 47°; C2-C3-O4-H11 -77°; C2-C3-O5-H12 -163°; C2-C3-C6-O7 173°; hydrogen bond O5-H···O7 2.20 Å	3.33

CO[C@H]1CC[C@@H]1C(C)(C)C:

conformer	shape	ΔE (kcal/mol)
1	C1-O2-C3-C4 72°; C5-C6-C7-C8 66°	0.00
2	C1-O2-C3-C4 -62°; C5-C6-C7-C8 -57°	1.71
3	C1-O2-C3-C4 78°; C5-C6-C7-C8 68°	2.27
4	C1-O2-C3-C4 -50°; C5-C6-C7-C8 -172°	4.88